Calculated electron affinities of radicals (isolated molecules, 298.15 K, from a machine-learned potential, ±1.9 kJ/mol):

{"radical": "C[C](C#N)CCN", "anion": "C[C-](C#N)CCN", "electron_affinity_kj_per_mol": 131.8}
{"radical": "CC(C#N)CC[NH]", "anion": "CC(C#N)CC[NH-]", "electron_affinity_kj_per_mol": 121.8}
{"radical": "[CH2]C(=O)C=COCC=C", "anion": "C=CCOC=CC([CH2-])=O", "electron_affinity_kj_per_mol": 185.0}
{"radical": "[NH]CNC(=O)CCl", "anion": "[NH-]CNC(=O)CCl", "electron_affinity_kj_per_mol": 150.0}
{"radical": "NC[N]C(=O)CCl", "anion": "NC[N-]C(=O)CCl", "electron_affinity_kj_per_mol": 305.2}
{"radical": "NCNC(=O)[CH]Cl", "anion": "NCNC(=O)[CH-]Cl", "electron_affinity_kj_per_mol": 180.1}
{"radical": "CCc1ccc([O])cc1", "anion": "CCc1ccc([O-])cc1", "electron_affinity_kj_per_mol": 208.9}
{"radical": "[CH2]C(=O)C1CCOC1", "anion": "[CH2-]C(=O)C1CCOC1", "electron_affinity_kj_per_mol": 202.4}
{"radical": "CC(=O)[C]1CCOC1", "anion": "CC(=O)[C-]1CCOC1", "electron_affinity_kj_per_mol": 161.9}
{"radical": "COCC([NH])CCC#N", "anion": "COCC([NH-])CCC#N", "electron_affinity_kj_per_mol": 144.1}
{"radical": "COCC(N)C[CH]C#N", "anion": "COCC(N)C[CH-]C#N", "electron_affinity_kj_per_mol": 144.5}